# Deprotonation enthalpies (computed, gas phase, 298.15 K, ±2 kJ/mol)

## C=CC(COC)OC(C)=O

| ion formed | atom | deprotonation enthalpy (kJ/mol) |
| --- | --- | --- |
| C=CC(COC)OC([CH2-])=O | C | 1539 |

## C=CC(Cc1ccccc1)OC(=O)CC(=C)C

| ion formed | atom | deprotonation enthalpy (kJ/mol) |
| --- | --- | --- |
| C=CC(Cc1ccccc1)OC(=O)[CH-]C(=C)C | C | 1480 |

## C=CC(Cc1ccccc1)OC(=O)CCC(=O)O

| ion formed | atom | deprotonation enthalpy (kJ/mol) |
| --- | --- | --- |
| C=CC(Cc1ccccc1)OC(=O)CCC(=O)[O-] | O | 1413 |
| C=CC(Cc1ccccc1)OC(=O)[CH-]CC(=O)O | C | 1455 |
| C=CC(Cc1ccccc1)OC(=O)C[CH-]C(=O)O | C | 1510 |

## C=CC(Cl)OC(=O)CC

| ion formed | atom | deprotonation enthalpy (kJ/mol) |
| --- | --- | --- |
| C=CC(Cl)OC(=O)[CH-]C | C | 1503 |

## C=CC(Cl)OC(=O)CNC(C)=O

| ion formed | atom | deprotonation enthalpy (kJ/mol) |
| --- | --- | --- |
| C=CC(Cl)OC(=O)[CH-]NC(C)=O | C | 1456 |
| C=CC(Cl)OC(=O)C[N-]C(C)=O | N | 1457 |
| C=CC(Cl)OC(=O)CNC([CH2-])=O | C | 1526 |

## C=CC(Cl)OC(=O)Cc1cccs1

| ion formed | atom | deprotonation enthalpy (kJ/mol) |
| --- | --- | --- |
| C=CC(Cl)OC(=O)[CH-]c1cccs1 | C | 1423 |

## C=CC(F)OC(=O)CF

| ion formed | atom | deprotonation enthalpy (kJ/mol) |
| --- | --- | --- |
| C=CC(F)OC(=O)[CH-]F | C | 1503 |

## C=CC(F)OC(=O)Cc1ccncc1

| ion formed | atom | deprotonation enthalpy (kJ/mol) |
| --- | --- | --- |
| C=CC(F)OC(=O)[CH-]c1ccncc1 | C | 1406 |

## C=CC(F)OC(C)=O

| ion formed | atom | deprotonation enthalpy (kJ/mol) |
| --- | --- | --- |
| C=CC(F)OC([CH2-])=O | C | 1515 |

## C=CC(N)OC(=O)CC(F)F

| ion formed | atom | deprotonation enthalpy (kJ/mol) |
| --- | --- | --- |
| C=CC(N)OC(=O)[CH-]C(F)F | C | 1460 |

## C=CC(NC(C)=O)OC(=O)CC#CC

| ion formed | atom | deprotonation enthalpy (kJ/mol) |
| --- | --- | --- |
| C=CC([N-]C(C)=O)OC(=O)CC#CC | N | 1452 |
| C=CC(NC(C)=O)OC(=O)[CH-]C#CC | C | 1453 |
| C=CC(NC([CH2-])=O)OC(=O)CC#CC | C | 1527 |

## C=CC(NC(C)=O)OC(=O)Cc1ccco1

| ion formed | atom | deprotonation enthalpy (kJ/mol) |
| --- | --- | --- |
| C=CC([N-]C(C)=O)OC(=O)Cc1ccco1 | N | 1437 |
| C=CC(NC(C)=O)OC(=O)[CH-]c1ccco1 | C | 1452 |
| C=CC(NC([CH2-])=O)OC(=O)Cc1ccco1 | C | 1532 |